Geometry and vibrations (calculated, isolated molecules, Å, at the energy minimum):

CC(=O)Nc1ccc(OC(C)=O)[nH]1, C8H10N2O3

23
CC(=O)Nc1ccc(OC(C)=O)[nH]1 C8H10N2O3
H 4.681 1.305 1.328
C 2.868 0.845 0.333
H -2.983 -3.439 1.212
O -1.676 -1.521 0.050
H 0.813 -0.822 0.353
N 0.147 -0.122 0.064
C 4.196 1.553 0.388
C -0.624 1.868 -0.568
O 2.761 -0.346 0.591
N 1.811 1.616 -0.037
H -2.742 1.144 -0.799
C 0.493 1.174 -0.185
C -2.999 -1.783 -0.122
H -4.324 -3.426 0.040
C -1.718 0.947 -0.554
O -3.806 -0.966 -0.464
H -2.672 -3.858 -0.467
C -1.193 -0.256 -0.163
H 4.820 1.177 -0.420
C -3.270 -3.224 0.185
H -0.667 2.911 -0.830
H 4.111 2.634 0.297
H 1.973 2.587 -0.231

Harmonic vibrations (cm^-1): 28, 54, 58, 65, 88, 103, 105, 190, 262, 290, 344, 345, 391, 430, 483, 566, 572, 592, 601, 610, 641, 684, 759, 760, 783, 829, 918, 970, 1007, 1012, 1040, 1044, 1059, 1064, 1069, 1206, 1244, 1271, 1279, 1302, 1408, 1410, 1452, 1479, 1481, 1488, 1490, 1506, 1529, 1589, 1662, 1727, 1820, 3058, 3067, 3140, 3142, 3155, 3184, 3253, 3315, 3606, 3664
Zero-point energy: 112.6 kcal/mol
Entropy at 298.15 K (vibrations below 60 cm^-1 counted as 60): 487.5 J/(mol K)
Rotational constants (GHz): 2.216, 0.366, 0.315

CC(=O)Nc1ccc[nH]1, C6H8N2O

17
CC(=O)Nc1ccc[nH]1 C6H8N2O
H -2.091 1.294 2.871
H -0.404 -1.190 1.259
H 1.243 0.979 -3.264
H -0.457 1.033 3.469
H -1.457 -0.359 3.020
O -0.577 1.922 0.834
C -1.208 0.669 2.769
C 1.005 0.263 -2.500
H 1.537 -1.714 -3.256
H 0.625 -2.565 -0.840
C 0.257 -0.430 -0.524
H 0.226 1.591 -0.991
C -0.674 0.826 1.369
N -0.293 -0.327 0.758
N 0.462 0.664 -1.305
C 1.141 -1.102 -2.466
C 0.664 -1.553 -1.203

Harmonic vibrations (cm^-1): 55, 76, 102, 190, 311, 359, 372, 487, 578, 590, 613, 653, 677, 725, 771, 784, 866, 900, 958, 1000, 1029, 1046, 1059, 1101, 1145, 1261, 1278, 1316, 1407, 1431, 1461, 1481, 1502, 1521, 1560, 1656, 1730, 3058, 3138, 3157, 3248, 3262, 3284, 3618, 3664
Zero-point energy: 86.5 kcal/mol
Entropy at 298.15 K (vibrations below 60 cm^-1 counted as 60): 381.9 J/(mol K)
Rotational constants (GHz): 4.961, 1.021, 0.851

CC(=O)Oc1ccc(-c2ccncc2)[nH]1, C11H10N2O2

25
CC(=O)Oc1ccc(-c2ccncc2)[nH]1 C11H10N2O2
H 1.612 1.200 -4.112
H 0.101 0.762 -2.230
C 1.170 0.747 -2.064
C -4.479 -1.264 1.378
C 3.864 0.801 -1.821
H -0.982 -0.269 -0.591
C 1.188 0.230 1.707
H -4.356 -2.076 2.091
O -2.906 -0.856 -0.396
C 3.103 0.526 -0.696
C 2.022 1.005 -3.129
N -0.453 -0.099 0.246
C 0.015 -0.101 2.431
C -3.154 -0.909 0.781
H 4.944 0.825 -1.749
H 2.146 0.475 2.129
C 1.710 0.497 -0.801
N 3.353 1.039 -3.034
C 0.882 0.221 0.361
H -4.873 -0.405 1.918
H -0.112 -0.173 3.496
H 3.589 0.322 0.247
C -0.961 -0.301 1.490
O -2.261 -0.644 1.762
H -5.162 -1.552 0.588

Harmonic vibrations (cm^-1): 27, 42, 63, 77, 83, 110, 195, 250, 282, 327, 365, 383, 391, 472, 525, 570, 594, 603, 634, 676, 683, 688, 747, 758, 778, 829, 853, 871, 928, 950, 976, 1002, 1006, 1012, 1050, 1058, 1071, 1083, 1090, 1113, 1242, 1245, 1246, 1267, 1282, 1344, 1354, 1412, 1425, 1460, 1480, 1487, 1489, 1513, 1550, 1599, 1625, 1656, 1796, 3069, 3144, 3169, 3173, 3187, 3189, 3202, 3256, 3275, 3652
Zero-point energy: 121.5 kcal/mol
Entropy at 298.15 K (vibrations below 60 cm^-1 counted as 60): 481.1 J/(mol K)
Rotational constants (GHz): 1.576, 0.298, 0.252